Bond strengths (computed, gas phase, 298.15 K, some bonds left out, machine-learned potential, ±0.03 eV):

CC(C)(C)ONC1CC(N)C1Oc1cc(C(F)F)cnn1

bond	radicals formed	bond dissociation enthalpy (eV)
C-C	methyl radical ([CH3]) + C[C](C)ONC1CC(N)C1Oc1cc(C(F)F)cnn1	3.870
C-O	tert-butyl radical (C[C](C)C) + NC1CC(N[O])C1Oc1cc(C(F)F)cnn1	2.564
N-O	CC(C)(C)[O] + [NH]C1CC(N)C1Oc1cc(C(F)F)cnn1	2.477
C-N	CC(C)(C)O[NH] + NC1C[CH]C1Oc1cc(C(F)F)cnn1	3.131
C-N	CC(C)(C)ONC1C[CH]C1Oc1cc(C(F)F)cnn1 + amino radical ([NH2])	3.836
C-O	CC(C)(C)ONC1[CH]C(N)C1 + [O]c1cc(C(F)F)cnn1	3.724
C-C	CC(C)(C)ONC1CC(N)C1Oc1c[c]cnn1 + F[CH]F	4.504
C-F	CC(C)(C)ONC1CC(N)C1Oc1cc([CH]F)cnn1 + fluorine atom ([F])	4.655
C-H	[CH2]C(C)(C)ONC1CC(N)C1Oc1cc(C(F)F)cnn1 + hydrogen atom ([H])	4.532
N-H	CC(C)(C)O[N]C1CC(N)C1Oc1cc(C(F)F)cnn1 + hydrogen atom ([H])	3.499
C-H	CC(C)(C)ON[C]1CC(N)C1Oc1cc(C(F)F)cnn1 + hydrogen atom ([H])	4.115
C-H	CC(C)(C)ONC1[CH]C(N)C1Oc1cc(C(F)F)cnn1 + hydrogen atom ([H])	4.503
C-H	CC(C)(C)ONC1C[C](N)C1Oc1cc(C(F)F)cnn1 + hydrogen atom ([H])	3.971
N-H	CC(C)(C)ONC1CC([NH])C1Oc1cc(C(F)F)cnn1 + hydrogen atom ([H])	4.410
C-H	CC(C)(C)ONC1CC(N)[C]1Oc1cc(C(F)F)cnn1 + hydrogen atom ([H])	4.332
C-H	CC(C)(C)ONC1CC(N)C1Oc1[c]c(C(F)F)cnn1 + hydrogen atom ([H])	4.996
C-H	CC(C)(C)ONC1CC(N)C1Oc1cc([C](F)F)cnn1 + hydrogen atom ([H])	4.099
C-H	CC(C)(C)ONC1CC(N)C1Oc1cc(C(F)F)[c]nn1 + hydrogen atom ([H])	4.777

CN(C)c1cccc(Oc2ccnc3ccccc23)c1

bond	radicals formed	bond dissociation enthalpy (eV)
C-N	methyl radical ([CH3]) + C[N]c1cccc(Oc2ccnc3ccccc23)c1	3.071
C-N	C[N]C + [c]1cccc(Oc2ccnc3ccccc23)c1	4.144
C-O	CN(C)c1c[c]ccc1 + [O]c1ccnc2ccccc12	3.540
C-O	CN(C)c1cccc([O])c1 + [c]1ccnc2ccccc12	3.575
C-H	[CH2]N(C)c1cccc(Oc2ccnc3ccccc23)c1 + hydrogen atom ([H])	3.925
C-H	CN(C)c1[c]ccc(Oc2ccnc3ccccc23)c1 + hydrogen atom ([H])	4.855
C-H	CN(C)c1c[c]cc(Oc2ccnc3ccccc23)c1 + hydrogen atom ([H])	4.879
C-H	CN(C)c1cc[c]c(Oc2ccnc3ccccc23)c1 + hydrogen atom ([H])	5.029
C-H	CN(C)c1cccc(Oc2[c]cnc3ccccc23)c1 + hydrogen atom ([H])	4.977
C-H	CN(C)c1cccc(Oc2c[c]nc3ccccc23)c1 + hydrogen atom ([H])	4.593
C-H	CN(C)c1cccc(Oc2ccnc3[c]cccc23)c1 + hydrogen atom ([H])	4.981
C-H	CN(C)c1cccc(Oc2ccnc3c[c]ccc23)c1 + hydrogen atom ([H])	4.881
C-H	CN(C)c1cccc(Oc2ccnc3cc[c]cc23)c1 + hydrogen atom ([H])	4.897
C-H	CN(C)c1cccc(Oc2ccnc3ccc[c]c23)c1 + hydrogen atom ([H])	4.923
C-H	CN(C)c1[c]c(Oc2ccnc3ccccc23)ccc1 + hydrogen atom ([H])	4.907

CC=CO

bond	radicals formed	bond dissociation enthalpy (eV)
C-C	methyl radical ([CH3]) + [CH]=CO	4.429
C-O	[CH]=CC + hydroxyl radical ([OH])	4.717
C-H	[CH2]C=CO + hydrogen atom ([H])	3.701
C-H	C[C]=CO + hydrogen atom ([H])	4.762
C-H	CC=[C]O + hydrogen atom ([H])	4.742
O-H	CC=C[O] + hydrogen atom ([H])	3.524

O=[N+]([O-])C1(C(F)F)CN1

bond	radicals formed	bond dissociation enthalpy (eV)
C-C	O=[N+]([O-])[C]1CN1 + F[CH]F	4.293
C-F	O=[N+]([O-])C1([CH]F)CN1 + fluorine atom ([F])	5.125
C-H	O=[N+]([O-])C1([C](F)F)CN1 + hydrogen atom ([H])	4.443
C-H	O=[N+]([O-])C1(C(F)F)[CH]N1 + hydrogen atom ([H])	4.591
N-H	O=[N+]([O-])C1(C(F)F)C[N]1 + hydrogen atom ([H])	4.288
C-N	O=[N+][O-] + FC(F)[C]1CN1	2.773